# Conformers of COC(=O)CNCC(C)(C)C (computed, isolated molecules, atoms numbered as in the SMILES, hydrogens last, ±0.1 kcal/mol)

| conformer | shape | ΔE (kcal/mol) |
| --- | --- | --- |
| 1 | C1-O2-C3-O4 1°; O2-C3-C5-N6 -164°; C3-C5-N6-C7 70°; C5-N6-C7-C8 179°; N6-C7-C8-C9 -62° | 0.00 |
| 2 | C1-O2-C3-O4 1°; O2-C3-C5-N6 -159°; C3-C5-N6-C7 -162°; C5-N6-C7-C8 -176°; N6-C7-C8-C9 -178° | 0.70 |
| 3 | C1-O2-C3-O4 -1°; O2-C3-C5-N6 166°; C3-C5-N6-C7 -70°; C5-N6-C7-C8 -107°; N6-C7-C8-C9 177° | 1.07 |
| 4 | C1-O2-C3-O4 1°; O2-C3-C5-N6 37°; C3-C5-N6-C7 62°; C5-N6-C7-C8 178°; N6-C7-C8-C9 177° | 1.12 |
| 5 | C1-O2-C3-O4 2°; O2-C3-C5-N6 37°; C3-C5-N6-C7 -175°; C5-N6-C7-C8 -176°; N6-C7-C8-C9 -60° | 1.98 |